# Calculated bond strengths (gas phase, 298.15 K, ±0.02 eV)

## FCBr

bond: radicals formed, bond dissociation enthalpy (eV)
- C-Br: [CH2]F + [Br] (bromine atom), 3.025
- C-H: F[CH]Br + [H] (hydrogen atom), 4.318
- C-F: [F] (fluorine atom) + [CH2]Br, 4.748

## C=CCCC(N)(N)C#N

- C-N: C=CCC[C](N)C#N + [NH2] (amino radical), 3.166
- C-C: [CH2]CC=C + N#C[C](N)N, 3.168
- C-C: [CH2]C=C (allyl radical) + [CH2]C(N)(N)C#N, 3.306
- C-H: C=C[CH]CC(N)(N)C#N + [H] (hydrogen atom), 3.674
- C-C: [CH]=C (vinyl radical) + [CH2]CC(N)(N)C#N, 4.330
- C-H: C=CC[CH]C(N)(N)C#N + [H] (hydrogen atom), 4.359
- N-H: C=CCCC([NH])(N)C#N + [H] (hydrogen atom), 4.468
- C-H: C=[C]CCC(N)(N)C#N + [H] (hydrogen atom), 4.686
- C-C: C=CCC[C](N)N + [C]#N, 4.803
- C-H: [CH]=CCCC(N)(N)C#N + [H] (hydrogen atom), 4.842

## C=CCC(=O)OC=C

- C-O: C=CC[C]=O + C=C[O], 3.297
- C-C: [CH2]C=C (allyl radical) + C=CO[C]=O, 3.406
- C-H: C=C[CH]C(=O)OC=C + [H] (hydrogen atom), 3.519
- C-C: [CH]=C (vinyl radical) + [CH2]C(=O)OC=C, 4.163
- C-O: C=CCC([O])=O + [CH]=C (vinyl radical), 4.372
- C-H: C=[C]CC(=O)OC=C + [H] (hydrogen atom), 4.749
- C-H: [CH]=CCC(=O)OC=C + [H] (hydrogen atom), 4.827
- C-H: C=[C]OC(=O)CC=C + [H] (hydrogen atom), 4.896
- C-H: [CH]=COC(=O)CC=C + [H] (hydrogen atom), 4.949

## COC1CCC(O)C1

- C-O: [CH3] (methyl radical) + [O]C1CCC(O)C1, 3.612
- C-O: C[O] (methoxy radical) + OC1C[CH]CC1, 3.721
- C-O: COC1C[CH]CC1 + [OH] (hydroxyl radical), 4.119
- C-H: COC1CC[C](O)C1 + [H] (hydrogen atom), 4.151
- C-H: [CH2]OC1CCC(O)C1 + [H] (hydrogen atom), 4.159
- C-H: CO[C]1CCC(O)C1 + [H] (hydrogen atom), 4.175
- C-H: COC1[CH]CC(O)C1 + [H] (hydrogen atom), 4.211
- C-H: COC1C[CH]C(O)C1 + [H] (hydrogen atom), 4.223
- C-H: COC1[CH]C(O)CC1 + [H] (hydrogen atom), 4.357
- O-H: COC1CCC([O])C1 + [H] (hydrogen atom), 4.611

## CN(C)CC=CN

- C-N: C[N]C + [CH2]C=CN, 2.793
- C-N: [CH3] (methyl radical) + C[N]CC=CN, 3.465
- C-H: CN(C)[CH]C=CN + [H] (hydrogen atom), 3.539
- N-H: CN(C)CC=C[NH] + [H] (hydrogen atom), 3.876
- C-H: [CH2]N(C)CC=CN + [H] (hydrogen atom), 4.066
- C-C: [CH2]N(C)C + [CH]=CN, 4.168
- C-N: [CH]=CCN(C)C + [NH2] (amino radical), 4.522
- C-H: CN(C)CC=[C]N + [H] (hydrogen atom), 4.696
- C-H: CN(C)C[C]=CN + [H] (hydrogen atom), 4.894

## C#CC1NC1C(=C)C

- C-H: C#CC1NC1C([CH2])=C + [H] (hydrogen atom), 3.834
- C-H: C#CC1N[C]1C(=C)C + [H] (hydrogen atom), 4.157
- N-H: C#CC1[N]C1C(=C)C + [H] (hydrogen atom), 4.196
- C-H: C#C[C]1NC1C(=C)C + [H] (hydrogen atom), 4.282
- C-C: C#CC1NC1[C]=C + [CH3] (methyl radical), 4.364
- C-C: C#CC1[CH]N1 + C=[C]C, 4.586
- C-H: [CH]=C(C)C1NC1C#C + [H] (hydrogen atom), 4.890
- C-H: [C]#CC1NC1C(=C)C + [H] (hydrogen atom), 5.683
- C-C: [C]#C + C=C(C)C1[CH]N1, 5.685

## CCCOC(=O)C(C)O

- C-C: CCCOC(=O)[CH]O + [CH3] (methyl radical), 3.318
- C-H: CCCOC(=O)[C](C)O + [H] (hydrogen atom), 3.570
- C-O: C[CH]C(=O)OCCC + [OH] (hydroxyl radical), 3.895
- C-C: [CH2]C (ethyl radical) + [CH2]OC(=O)C(C)O, 3.905
- C-C: CCCO[C]=O + C[CH]O, 3.908
- C-C: [CH3] (methyl radical) + [CH2]COC(=O)C(C)O, 3.945
- C-O: [CH2]CC + CC(O)C([O])=O, 4.009
- C-H: CC[CH]OC(=O)C(C)O + [H] (hydrogen atom), 4.283
- C-H: C[CH]COC(=O)C(C)O + [H] (hydrogen atom), 4.318
- C-O: CCC[O] + CC(O)[C]=O, 4.404
- C-H: [CH2]CCOC(=O)C(C)O + [H] (hydrogen atom), 4.420
- C-H: [CH2]C(O)C(=O)OCCC + [H] (hydrogen atom), 4.461
- O-H: CCCOC(=O)C(C)[O] + [H] (hydrogen atom), 4.774